## Tautomeric equilibria, calculated (gas phase, 298.15 K, machine-learned potential, ±1.5 kJ/mol)

| tautomer A | tautomer B | ΔH (A to B) (kJ/mol) | ΔG (A to B) (kJ/mol) |
| --- | --- | --- | --- |
| CC(=O)NCC(=O)Br | CC(O)=NC=C(O)Br | 111 | 115 |
| CC(=O)NCC(=O)Br | C=C(O)NC=C(O)Br | 171 | 178 |
| CC(=O)NCC(=O)Br | C=C(O)NCC(=O)Br | 102 | 107 |
| CC(=O)NCC(=O)Br | CC(=O)NC=C(O)Br | 58 | 63 |